Bond strengths, calculated (gas phase, 298.15 K, some bonds left out, ±0.02 eV)

**C=CC(CCc1ccccc1)C(=O)NCCl**

bond	radicals formed	bond dissociation enthalpy (eV)
C-H	C=CC(CCc1cc[c]cc1)C(=O)NCCl + [H]	4.899
C-H	C=CC(CCc1[c]cccc1)C(=O)NCCl + [H]	4.886
C-H	C=CC(CCc1c[c]ccc1)C(=O)NCCl + [H]	4.879
N-H	C=CC(CCc1ccccc1)C(=O)[N]CCl + [H]	4.850
C-H	[CH]=CC(CCc1ccccc1)C(=O)NCCl + [H]	4.821
C-H	C=[C]C(CCc1ccccc1)C(=O)NCCl + [H]	4.773
C-C	[CH2]CC(C=C)C(=O)NCCl + [c]1ccccc1	4.563
C-H	C=CC([CH]Cc1ccccc1)C(=O)NCCl + [H]	4.299
C-N	C=CC([C]=O)CCc1ccccc1 + [NH]CCl	4.268
C-N	C=CC(CCc1ccccc1)C([NH])=O + [CH2]Cl	4.197
C-C	[CH]=C + O=C([CH]CCc1ccccc1)NCCl	4.150
C-H	C=CC(CCc1ccccc1)C(=O)N[CH]Cl + [H]	4.143
C-H	C=CC(C[CH]c1ccccc1)C(=O)NCCl + [H]	3.996
C-H	C=C[C](CCc1ccccc1)C(=O)NCCl + [H]	3.562
C-C	[CH2]C(C=C)C(=O)NCCl + [CH2]c1ccccc1	3.533
C-Cl	[CH2]NC(=O)C(C=C)CCc1ccccc1 + [Cl]	3.427
C-C	C=C[CH]CCc1ccccc1 + O=[C]NCCl	3.333
C-C	C=C[CH]C(=O)NCCl + [CH2]Cc1ccccc1	3.214

**C=CC(CS(C)(=O)=O)C(=O)NCC(C)=O**

bond	radicals formed	bond dissociation enthalpy (eV)
C-H	[CH]=CC(CS(C)(=O)=O)C(=O)NCC(C)=O + [H]	4.818
N-H	C=CC(CS(C)(=O)=O)C(=O)[N]CC(C)=O + [H]	4.789
C-H	C=[C]C(CS(C)(=O)=O)C(=O)NCC(C)=O + [H]	4.765
C-H	[CH2]S(=O)(=O)CC(C=C)C(=O)NCC(C)=O + [H]	4.540
C-N	C=CC([C]=O)CS(C)(=O)=O + CC(=O)C[NH]	4.401
C-H	C=CC([CH]S(C)(=O)=O)C(=O)NCC(C)=O + [H]	4.268
C-H	[CH2]C(=O)CNC(=O)C(C=C)CS(C)(=O)=O + [H]	4.177
C-C	[CH]=C + CC(=O)CNC(=O)[CH]CS(C)(=O)=O	4.151
C-N	C=CC(CS(C)(=O)=O)C([NH])=O + [CH2]C(C)=O	4.082
C-C	C=CC(CS(C)(=O)=O)C(=O)NC[C]=O + [CH3]	3.759
C-H	C=C[C](CS(C)(=O)=O)C(=O)NCC(C)=O + [H]	3.590
C-C	[CH2]NC(=O)C(C=C)CS(C)(=O)=O + C[C]=O	3.370
C-C	C=C[CH]C(=O)NCC(C)=O + [CH2]S(C)(=O)=O	3.264
C-C	C=C[CH]CS(C)(=O)=O + CC(=O)CN[C]=O	3.187
C-S	[CH2]C(C=C)C(=O)NCC(C)=O + C[S](=O)=O	3.186
C-S	C=CC(C[S](=O)=O)C(=O)NCC(C)=O + [CH3]	3.127

**C=CC(CS(C)(=O)=O)C(=O)NC[N+](=O)[O-]**

bond	radicals formed	bond dissociation enthalpy (eV)
N-H	C=CC(CS(C)(=O)=O)C(=O)[N]C[N+](=O)[O-] + [H]	4.814
C-H	[CH]=CC(CS(C)(=O)=O)C(=O)NC[N+](=O)[O-] + [H]	4.757
C-H	C=[C]C(CS(C)(=O)=O)C(=O)NC[N+](=O)[O-] + [H]	4.738
C-H	[CH2]S(=O)(=O)CC(C=C)C(=O)NC[N+](=O)[O-] + [H]	4.500
C-H	C=CC([CH]S(C)(=O)=O)C(=O)NC[N+](=O)[O-] + [H]	4.279
C-N	C=CC([C]=O)CS(C)(=O)=O + [NH]C[N+](=O)[O-]	4.275
C-N	C=CC(CS(C)(=O)=O)C([NH])=O + [CH2][N+](=O)[O-]	4.260
C-C	[CH]=C + CS(=O)(=O)C[CH]C(=O)NC[N+](=O)[O-]	4.031
C-H	C=CC(CS(C)(=O)=O)C(=O)N[CH][N+](=O)[O-] + [H]	3.829
C-H	C=C[C](CS(C)(=O)=O)C(=O)NC[N+](=O)[O-] + [H]	3.429
C-C	C=C[CH]CS(C)(=O)=O + O=[C]NC[N+](=O)[O-]	3.227
C-C	C=C[CH]C(=O)NC[N+](=O)[O-] + [CH2]S(C)(=O)=O	3.218
C-S	[CH2]C(C=C)C(=O)NC[N+](=O)[O-] + C[S](=O)=O	3.122
C-S	C=CC(C[S](=O)=O)C(=O)NC[N+](=O)[O-] + [CH3]	3.091
C-N	[CH2]NC(=O)C(C=C)CS(C)(=O)=O + O=[N+][O-]	2.319

**C=CCC(C(=O)NCF)[N+](=O)[O-]**

bond	radicals formed	bond dissociation enthalpy (eV)
N-H	C=CCC(C(=O)[N]CF)[N+](=O)[O-] + [H]	4.879
C-H	[CH]=CCC(C(=O)NCF)[N+](=O)[O-] + [H]	4.867
C-H	C=[C]CC(C(=O)NCF)[N+](=O)[O-] + [H]	4.734
C-F	[CH2]NC(=O)C(CC=C)[N+](=O)[O-] + [F]	4.706
C-N	C=CCC(C([NH])=O)[N+](=O)[O-] + [CH2]F	4.533
C-C	[CH]=C + [CH2]C(C(=O)NCF)[N+](=O)[O-]	4.445
C-H	C=CCC(C(=O)N[CH]F)[N+](=O)[O-] + [H]	4.342
C-N	C=CCC([C]=O)[N+](=O)[O-] + [NH]CF	4.274
C-H	C=CC[C](C(=O)NCF)[N+](=O)[O-] + [H]	4.053
C-H	C=C[CH]C(C(=O)NCF)[N+](=O)[O-] + [H]	3.816
C-C	C=CC[CH][N+](=O)[O-] + O=[C]NCF	3.618
C-C	[CH2]C=C + O=C([CH][N+](=O)[O-])NCF	3.185
C-N	C=CC[CH]C(=O)NCF + O=[N+][O-]	2.340

**C=CCC(CN)C(=O)NCCc1ccccc1**

bond	radicals formed	bond dissociation enthalpy (eV)
C-H	C=CCC(CN)C(=O)NCCc1cc[c]cc1 + [H]	4.861
C-H	C=CCC(CN)C(=O)NCCc1c[c]ccc1 + [H]	4.859
C-H	C=CCC(CN)C(=O)NCCc1[c]cccc1 + [H]	4.835
C-H	[CH]=CCC(CN)C(=O)NCCc1ccccc1 + [H]	4.795
N-H	C=CCC(CN)C(=O)[N]CCc1ccccc1 + [H]	4.782
C-H	C=[C]CC(CN)C(=O)NCCc1ccccc1 + [H]	4.663
C-C	[CH2]CNC(=O)C(CN)CC=C + [c]1ccccc1	4.523
N-H	C=CCC(C[NH])C(=O)NCCc1ccccc1 + [H]	4.392
C-C	[CH]=C + [CH2]C(CN)C(=O)NCCc1ccccc1	4.354
C-N	C=CCC(CN)C([NH])=O + [CH2]Cc1ccccc1	4.351
C-N	C=CCC([C]=O)CN + [NH]CCc1ccccc1	4.350
C-H	C=CCC(CN)C(=O)N[CH]Cc1ccccc1 + [H]	4.094
C-H	C=CC[C](CN)C(=O)NCCc1ccccc1 + [H]	4.008
C-H	C=CCC([CH]N)C(=O)NCCc1ccccc1 + [H]	3.998
C-H	C=CCC(CN)C(=O)NC[CH]c1ccccc1 + [H]	3.963
C-C	C=CC[CH]CN + O=[C]NCCc1ccccc1	3.877
C-N	[CH2]C(CC=C)C(=O)NCCc1ccccc1 + [NH2]	3.812
C-H	C=C[CH]C(CN)C(=O)NCCc1ccccc1 + [H]	3.735
C-C	C=CC[CH]C(=O)NCCc1ccccc1 + [CH2]N	3.381
C-C	[CH2]NC(=O)C(CN)CC=C + [CH2]c1ccccc1	3.084
C-C	[CH2]C=C + NC[CH]C(=O)NCCc1ccccc1	3.000

**C=CCC(CO)C(=O)NCC#N**

bond	radicals formed	bond dissociation enthalpy (eV)
N-H	C=CCC(CO)C(=O)[N]CC#N + [H]	4.855
C-H	[CH]=CCC(CO)C(=O)NCC#N + [H]	4.838
C-C	[CH2]NC(=O)C(CO)CC=C + [C]#N	4.801
C-H	C=[C]CC(CO)C(=O)NCC#N + [H]	4.681
O-H	C=CCC(C[O])C(=O)NCC#N + [H]	4.632
C-C	[CH]=C + [CH2]C(CO)C(=O)NCC#N	4.400
C-N	C=CCC([C]=O)CO + N#CC[NH]	4.310
C-O	[CH2]C(CC=C)C(=O)NCC#N + [OH]	4.220
C-H	C=CCC([CH]O)C(=O)NCC#N + [H]	4.117
C-H	C=CC[C](CO)C(=O)NCC#N + [H]	4.075
C-C	C=CC[CH]CO + N#CCN[C]=O	3.984
C-N	C=CCC(CO)C([NH])=O + [CH2]C#N	3.809
C-H	C=CCC(CO)C(=O)N[CH]C#N + [H]	3.729
C-H	C=C[CH]C(CO)C(=O)NCC#N + [H]	3.720
C-C	C=CC[CH]C(=O)NCC#N + [CH2]O	3.636
C-C	[CH2]C=C + N#CCNC(=O)[CH]CO	3.114

**C=CCC(CO)C(=O)NCO**

bond	radicals formed	bond dissociation enthalpy (eV)
C-H	[CH]=CCC(CO)C(=O)NCO + [H]	4.833
N-H	C=CCC(CO)C(=O)[N]CO + [H]	4.722
O-H	C=CCC(CO)C(=O)NC[O] + [H]	4.670
C-H	C=[C]CC(CO)C(=O)NCO + [H]	4.651
O-H	C=CCC(C[O])C(=O)NCO + [H]	4.611
C-C	[CH]=C + [CH2]C(CO)C(=O)NCO	4.383
C-N	C=CCC(CO)C([NH])=O + [CH2]O	4.324
C-N	C=CCC([C]=O)CO + [NH]CO	4.319
C-O	[CH2]C(CC=C)C(=O)NCO + [OH]	4.196
C-H	C=CC[C](CO)C(=O)NCO + [H]	4.144
C-H	C=CCC(CO)C(=O)N[CH]O + [H]	4.115
C-H	C=CCC([CH]O)C(=O)NCO + [H]	4.064
C-O	[CH2]NC(=O)C(CO)CC=C + [OH]	4.009
C-C	C=CC[CH]CO + O=[C]NCO	3.932
C-H	C=C[CH]C(CO)C(=O)NCO + [H]	3.783
C-C	C=CC[CH]C(=O)NCO + [CH2]O	3.602
C-C	[CH2]C=C + O=C([CH]CO)NCO	3.131

**C=CCNC(=O)C(Br)CC(C)=O**

bond	radicals formed	bond dissociation enthalpy (eV)
C-H	[CH]=CCNC(=O)C(Br)CC(C)=O + [H]	4.853
N-H	C=CC[N]C(=O)C(Br)CC(C)=O + [H]	4.745
C-H	C=[C]CNC(=O)C(Br)CC(C)=O + [H]	4.723
C-N	C=CC[NH] + CC(=O)CC(Br)[C]=O	4.381
C-H	[CH2]C(=O)CC(Br)C(=O)NCC=C + [H]	4.185
C-C	[CH]=C + [CH2]NC(=O)C(Br)CC(C)=O	4.082
C-H	C=CCNC(=O)C(Br)[CH]C(C)=O + [H]	4.063
C-H	C=CCNC(=O)[C](Br)CC(C)=O + [H]	4.008
C-C	C=CCN[C]=O + CC(=O)C[CH]Br	3.792
C-C	C=CCNC(=O)C(Br)C[C]=O + [CH3]	3.741
C-C	[CH2]C(Br)C(=O)NCC=C + C[C]=O	3.609
C-N	[CH2]C=C + CC(=O)CC(Br)C([NH])=O	3.598
C-C	C=CCNC(=O)[CH]Br + [CH2]C(C)=O	3.472
C-H	C=C[CH]NC(=O)C(Br)CC(C)=O + [H]	3.468
C-Br	C=CCNC(=O)[CH]CC(C)=O + [Br]	2.818